# Electron affinities of radicals, computed (gas phase, 298.15 K, from a machine-learned potential, ±0.5 kcal/mol)

radical: anion | electron affinity (kcal/mol)
NCOC(=O)c1cccc([O])c1: NCOC(=O)c1cccc([O-])c1 | 59.0